Computed forces (±0.009 eV/Å), one bond to hydrogen stretched or pressed. Atoms in the order of the SMILES, hydrogens last

| molecule | bond | relaxed length (Å) | length (Å) | force on H, away from its neighbour (eV/Å) | energy above the relaxed shape (eV) |
| --- | --- | --- | --- | --- | --- |
| COP(=O)(OC)Oc1cccc(CSC)c1 | C11–H25 | 1.08 | 1.00 | 3.84 | 0.15 |
| C=CO[C@H](/C=C\CC)CC | C10–H25 | 1.09 | 0.97 | 6.38 | 0.37 |